Electron affinities of radicals, computed (isolated molecules, 298.15 K, machine-learned potential, ±0.6 kcal/mol)

radical: anion | electron affinity (kcal/mol)
[CH2]C(=O)OCNS(C)(=O)=O: [CH2-]C(=O)OCNS(C)(=O)=O | 60.4
CC(=O)OC[N]S(C)(=O)=O: CC(=O)OC[N-]S(C)(=O)=O | 79.7
[CH2]S(=O)(=O)NCOC(C)=O: [CH2-]S(=O)(=O)NCOC(C)=O | 54.6
[CH2]C(=O)OCS(=O)(=O)NCBr: [CH2-]C(=O)OCS(=O)(=O)NCBr | 63.7
CC(=O)O[CH]S(=O)(=O)NCBr: CC(=O)O[CH-]S(=O)(=O)NCBr | 52.8
[CH2]C(=O)OCS(=O)(=O)NCC(=O)O: [CH2-]C(=O)OCS(=O)(=O)NCC(=O)O | 68.8
CC(=O)O[CH]S(=O)(=O)NCC(=O)O: CC(=O)O[CH-]S(=O)(=O)NCC(=O)O | 59.3
CC(=O)OCS(=O)(=O)[N]CC(=O)O: CC(=O)OCS(=O)(=O)[N-]CC(=O)O | 90.1
CC(=O)OCS(=O)(=O)N[CH]C(=O)O: CC(=O)OCS(=O)(=O)N[CH-]C(=O)O | 52.2
CC(=O)OCS(=O)(=O)NCC([O])=O: CC(=O)OCS(=O)(=O)NCC(=O)[O-] | 104.2
[CH2]C(=O)OCS(=O)(=O)NCC(F)(F)F: [CH2-]C(=O)OCS(=O)(=O)NCC(F)(F)F | 65.9
CC(=O)O[CH]S(=O)(=O)NCC(F)(F)F: CC(=O)O[CH-]S(=O)(=O)NCC(F)(F)F | 58.5
CC(=O)OCS(=O)(=O)[N]CC(F)(F)F: CC(=O)OCS(=O)(=O)[N-]CC(F)(F)F | 85.5
[CH2]C(=O)OCS(=O)(=O)NCC(N)=O: [CH2-]C(=O)OCS(=O)(=O)NCC(N)=O | 66.4
CC(=O)O[CH]S(=O)(=O)NCC(N)=O: CC(=O)O[CH-]S(=O)(=O)NCC(N)=O | 59.5
CC(=O)OCS(=O)(=O)[N]CC(N)=O: CC(=O)OCS(=O)(=O)[N-]CC(N)=O | 88.4
CC(=O)OCS(=O)(=O)N[CH]C(N)=O: CC(=O)OCS(=O)(=O)N[CH-]C(N)=O | 49.2
CC(=O)OCS(=O)(=O)NCC([NH])=O: CC(=O)OCS(=O)(=O)NCC([NH-])=O | 89.7
[CH2]C(=O)OCS(=O)(=O)NCC1CC1: [CH2-]C(=O)OCS(=O)(=O)NCC1CC1 | 60.9
CC(=O)O[CH]S(=O)(=O)NCC1CC1: CC(=O)O[CH-]S(=O)(=O)NCC1CC1 | 50.6
CC(=O)OCS(=O)(=O)[N]CC1CC1: CC(=O)OCS(=O)(=O)[N-]CC1CC1 | 76.6
[CH2]C(=O)OCS(=O)(=O)NCCN: [CH2-]C(=O)OCS(=O)(=O)NCCN | 63.0
CC(=O)O[CH]S(=O)(=O)NCCN: CC(=O)O[CH-]S(=O)(=O)NCCN | 51.9
CC(=O)OCS(=O)(=O)[N]CCN: CC(=O)OCS(=O)(=O)[N-]CCN | 76.5
[CH2]C(=O)OCS(=O)(=O)NCCc1ccccc1: [CH2-]C(=O)OCS(=O)(=O)NCCc1ccccc1 | 64.8
CC(=O)O[CH]S(=O)(=O)NCCc1ccccc1: CC(=O)O[CH-]S(=O)(=O)NCCc1ccccc1 | 51.1
CC(=O)OCS(=O)(=O)[N]CCc1ccccc1: CC(=O)OCS(=O)(=O)[N-]CCc1ccccc1 | 79.0